# Calculated enthalpies of isomers (isolated molecules, 298.15 K)

## C13H23NO3S2 (±3 kJ/mol)

| isomer | ΔH relative to the lowest isomer listed (kJ/mol) |
| --- | --- |
| C[C@@H]1CSC[C@@H]2[C@H]1CCCC[C@@]2(/C=N/O)S(C)(=O)=O | 208 |
| CS[C@@H]1CCC[C@@H](/C=C/S(C)(=O)=O)[C@@H]1[C@@H](N)C(C)=O | 91 |
| CCN(C)[C@@]1(S)CCO[C@H]1OC(=O)[C@@H]1CCCCS1 | 43 |
| O=S(=O)(N[C@@]12CCCC[C@H]1CSC2)[C@H]1CCCOC1 | 19 |
| CC[C@@]1(N)C[C@@H](CO)S[C@H](C(=O)OC2CCCC2)S1 | 0 |

## C9H10N2OS (±1 kJ/mol)

| isomer | ΔH relative to the lowest isomer listed (kJ/mol) |
| --- | --- |
| CO/C(Cc1cccs1)=N\CC#N | 13 |
| CO/C(Cc1cccs1)=N/CC#N | 0 |

## C9H12O4 (±2 kJ/mol)

| isomer | ΔH relative to the lowest isomer listed (kJ/mol) |
| --- | --- |
| COC(=O)/C(=C/OC(C)=O)C1CC1 | 184 |
| COC(=O)/C=C(\OC(C)=O)C1CC1 | 173 |
| COC(=O)/C(=C\CC(=O)O)C1CC1 | 152 |
| COC(=O)C1=CCC[C@@H]1OC(C)=O | 78 |
| CC(=O)O[C@@H]1CCC=C1CC(=O)O | 32 |
| CC(=O)O[C@@H]1CCC=C[C@H]1C(=O)O | 26 |
| O=C(O)C[C@@H]1CCC=C[C@H]1C(=O)O | 1 |
| O=C(O)C[C@@H]1C=CCC[C@H]1C(=O)O | 0 |

## C14H21N3O5S (±1.4 kJ/mol)

| isomer | ΔH relative to the lowest isomer listed (kJ/mol) |
| --- | --- |
| CN(C)[C@@]1(S(=O)(=O)c2cccc(O)c2)CCNCO[C@@H]1/C=N\O | 10 |
| CN(C)[C@@]1(S(=O)(=O)c2cccc(O)c2)CCNCO[C@H]1/C=N\O | 8 |
| CN(C)[C@@]1(S(=O)(=O)c2cccc(O)c2)CCNCO[C@@H]1/C=N/O | 1 |
| CN(C)[C@@]1(S(=O)(=O)c2cccc(O)c2)CCNCO[C@H]1/C=N/O | 0 |

## C11H19NOS (±1 kJ/mol)

| isomer | ΔH relative to the lowest isomer listed (kJ/mol) |
| --- | --- |
| C=C[C@@]12CCS[C@@]1(C)CCC[C@@H]2NO | 31 |
| C=C[C@@]12CCS[C@@]1(C)CCC[C@H]2NO | 14 |
| C=C[C@@]12CCS[C@]1(C)CCC[C@H]2NO | 3 |
| C=C[C@@]12CCS[C@]1(C)CCC[C@@H]2NO | 0 |

## C10H12O3S (±1 kJ/mol)

| isomer | ΔH relative to the lowest isomer listed (kJ/mol) |
| --- | --- |
| CS(=O)(=O)/C=C\c1cccc(CO)c1 | 16 |
| CS(=O)(=O)/C=C/c1cccc(CO)c1 | 0 |